## Bonds broken and formed, computed (gas phase, 298.15 K, bond dissociation enthalpies in kJ/mol, ±2 kJ/mol)

C#CC1CCCC(C(N)=O)O1 + OO → C#CC1CCCC(C(=O)O)O1 + NO: ΔH -85.8 kJ/mol
  broken: C-N in C#CC1CCCC(C(N)=O)O1 428.0, O-O in OO 209.5
  formed: C-O in C#CC1CCCC(C(=O)O)O1 457.4, N-O in NO 265.9